Calculated positions (Å) and forces (eV/Å, ±0.009), distorted molecules. Atoms in the order of the SMILES, hydrogens last

**C=CN=[N+]=[N-]**

Energy above the relaxed shape: 0.709 eV

8
positions, forces
C 1.227 -0.692 -0.608 1.086 1.280 -0.789
C 0.162 -0.355 0.085 -1.447 3.262 -1.175
N -0.481 1.045 -0.129 0.335 -2.900 1.193
N -1.541 1.161 0.587 9.024 -2.525 -5.390
N -2.409 1.541 1.073 -7.922 2.848 4.570
H 1.729 -1.629 -0.500 -0.079 -0.402 0.089
H 1.702 0.068 -1.258 -0.360 -0.638 0.442
H -0.407 -0.997 0.678 -0.637 -0.924 1.062

**C=C[C@H](c1ccccc1)P(C)C**

Energy above the relaxed shape: 1.994 eV

27
positions, forces
C 2.373 1.576 -1.513 -0.124 -0.194 0.534
C 1.149 1.056 -1.434 -0.713 0.500 -2.995
C 0.313 0.521 -0.411 6.297 0.384 7.678
C -0.051 -0.867 -0.375 -2.034 -1.274 -1.821
C -1.070 -1.082 -1.306 -0.466 -1.187 -0.114
C -1.628 -2.344 -1.467 -0.163 -0.037 -0.164
C -1.182 -3.412 -0.695 0.015 0.064 -0.008
C -0.173 -3.207 0.240 -0.068 0.116 -0.102
C 0.386 -1.942 0.396 0.340 0.400 0.183
P -0.785 1.673 0.433 -1.789 1.150 0.108
C -1.150 0.859 2.038 0.251 -0.249 -0.208
C 0.291 3.031 1.041 0.267 -0.263 -0.238
H 3.026 1.614 -0.650 -0.020 -0.001 0.078
H 2.754 1.971 -2.444 -0.089 -0.072 -0.002
H 0.523 1.033 -2.319 0.478 0.357 -0.927
H 1.318 0.451 0.594 -2.189 0.344 -1.911
H -1.436 -0.254 -1.900 -0.009 -0.005 0.007
H -2.415 -2.493 -2.194 -0.004 -0.035 0.012
H -1.617 -4.393 -0.820 -0.006 -0.010 0.002
H 0.180 -4.029 0.846 0.019 0.034 0.008
H 1.173 -1.790 1.124 0.029 0.070 0.010
H -1.673 -0.081 1.866 -0.015 -0.007 0.017
H -0.240 0.660 2.608 0.045 -0.030 -0.020
H -1.799 1.508 2.624 0.005 0.067 -0.102
H 1.080 2.661 1.698 0.046 -0.054 -0.013
H 0.745 3.548 0.196 0.000 0.007 0.031
H -0.319 3.747 1.591 -0.103 -0.074 -0.045

**CC(=O)CC[C@H](Cl)[C@@H]1CO1**

Energy above the relaxed shape: 8.722 eV

21
positions, forces
C 2.897 1.267 0.482 6.195 4.406 -3.912
C 1.521 0.841 0.707 7.322 20.208 -27.383
O 1.360 0.244 1.489 -8.574 -21.415 27.865
C 0.645 1.350 -0.433 -1.731 -4.705 -2.589
C -0.782 0.530 -0.421 -0.538 11.755 2.105
C -0.737 -0.784 -0.612 -0.575 -8.550 -2.213
Cl -0.306 -1.191 -2.386 -0.108 0.277 0.197
C -2.242 -1.546 -0.400 11.783 -0.330 6.153
C -2.255 -1.830 1.081 -10.767 -1.637 -10.637
O -1.997 -2.834 -0.117 -1.217 -0.733 1.006
H 3.574 0.979 -0.632 -2.536 0.586 3.213
H 3.615 1.065 1.273 -0.336 -0.642 0.209
H 2.989 2.476 0.444 -0.520 -2.496 -0.176
H 0.487 2.354 -0.552 -0.439 2.609 0.589
H 1.154 1.115 -1.474 -0.672 0.001 2.161
H -1.224 0.841 0.645 0.799 -1.106 -1.885
H -1.467 1.229 -1.119 1.180 -2.172 1.116
H 0.175 -1.345 -0.130 -2.381 0.860 -0.233
H -2.939 -1.123 -0.856 -6.305 2.936 -4.260
H -3.283 -2.053 1.334 0.227 0.066 0.879
H -1.602 -1.878 1.681 9.192 0.082 7.793

**CC(=O)Cc1ccc(C=O)cc1**

Energy above the relaxed shape: 1.080 eV

22
positions, forces
C -1.923 -1.072 -2.203 -0.014 -0.019 -0.028
C -2.015 -1.547 -0.779 -0.058 0.130 0.158
O -2.071 -2.720 -0.486 0.040 -0.089 -0.022
C -1.994 -0.472 0.298 1.404 -0.759 0.536
C -0.469 -0.072 0.557 -9.867 8.737 -5.665
C 0.381 -0.818 1.036 5.893 -6.133 3.677
C 1.687 -0.375 1.195 1.369 0.692 0.090
C 2.043 0.916 0.810 0.250 -0.930 0.393
C 3.437 1.371 0.985 0.040 -0.077 0.033
O 3.839 2.471 0.682 -0.028 0.004 -0.006
C 1.083 1.766 0.262 -1.083 0.426 -0.413
C -0.220 1.322 0.104 1.662 -1.743 1.055
H -1.053 -0.427 -2.324 0.013 0.016 -0.002
H -2.804 -0.475 -2.444 0.008 -0.007 -0.003
H -1.858 -1.921 -2.878 0.004 0.014 0.009
H -2.642 0.355 0.008 0.454 0.204 0.074
H -2.372 -0.919 1.215 -0.134 -0.040 -0.033
H 0.103 -1.822 1.328 0.163 -0.133 0.073
H 2.437 -1.031 1.620 0.017 0.046 -0.014
H 4.121 0.621 1.423 -0.024 0.013 -0.007
H 1.376 2.766 -0.030 0.050 0.019 0.002
H -0.968 1.982 -0.316 -0.161 -0.368 0.093

**N#CCO/C=C\[N+](=O)[O-]**

Energy above the relaxed shape: 0.150 eV

13
positions, forces
N 2.337 2.356 -1.024 -0.168 -0.016 0.092
C 1.277 2.176 -0.596 0.477 -0.055 -0.105
C -0.057 1.913 -0.058 -0.567 1.314 0.594
O -0.501 0.614 -0.261 0.891 -2.057 0.885
C 0.283 -0.343 0.376 -0.976 1.123 -1.176
C 0.025 -1.644 0.386 -1.103 -0.166 -0.023
N -1.182 -2.262 -0.161 0.682 -1.321 -0.364
O -1.977 -1.590 -0.801 0.144 -0.227 0.449
O -1.236 -3.508 -0.002 -0.157 1.692 -0.064
H -0.106 2.223 1.017 0.135 -0.296 -0.803
H -0.772 2.518 -0.617 0.122 0.155 0.170
H 1.202 0.002 0.809 0.241 0.168 0.185
H 0.658 -2.337 0.884 0.280 -0.315 0.158

**CC(=O)NCC(=N)OC[S@](C)=O**

Energy above the relaxed shape: 1.215 eV

24
positions, forces
C 1.247 2.762 -0.177 0.172 4.038 -0.890
C 0.385 2.311 0.909 1.018 -3.227 -0.367
O -0.667 2.784 1.176 -2.226 1.363 1.127
N 0.826 1.114 1.484 2.970 0.127 -1.302
C 0.068 0.354 2.393 -5.114 0.915 -2.956
C -0.907 -0.537 1.443 -0.831 2.320 2.431
N -2.137 -0.416 1.115 0.502 2.284 0.662
O -0.157 -1.473 0.981 1.547 -3.267 -1.560
C -0.557 -2.072 -0.233 1.747 0.225 -1.282
S -0.039 -0.817 -1.545 -1.891 -0.103 0.930
C -0.316 -1.974 -2.873 1.480 -1.114 0.226
O 1.389 -0.591 -1.313 1.029 -0.149 -0.231
H 0.748 3.588 -0.800 0.490 -1.057 1.303
H 1.501 2.062 -0.892 0.504 -2.034 -1.057
H 2.174 3.192 0.210 -0.052 -0.082 -0.002
H 1.589 0.584 0.965 -1.493 1.202 0.922
H -0.670 1.012 2.876 0.799 -0.111 0.469
H 0.596 -0.286 2.991 1.413 -1.256 1.582
H -2.421 0.536 1.498 0.004 -1.663 -0.415
H -1.597 -2.256 -0.372 -0.801 -0.065 0.371
H 0.065 -2.972 -0.463 -0.430 0.769 0.665
H 0.446 -2.787 -2.715 -0.877 0.509 -0.253
H -0.052 -1.465 -3.781 -0.084 0.211 -0.510
H -1.338 -2.357 -2.903 0.128 0.163 0.137